**Bonds broken and formed (computed, gas phase, 298.15 K, bond dissociation enthalpies in kJ/mol, ±2 kJ/mol)**

CCC=Cc1cccc(C=O)c1 + N → CCC=Cc1cccc(C(N)=O)c1 + [H][H]: ΔH -16 kJ/mol
  broken: C-H in CCC=Cc1cccc(C=O)c1 380, N-H in N 449
  formed: C-N in CCC=Cc1cccc(C(N)=O)c1 410, H-H in [H][H] 435

CCC=Cc1cccc(CO)c1 + [H][H] → C + CC=Cc1cccc(CO)c1: ΔH -54 kJ/mol
  broken: C-C in CCC=Cc1cccc(CO)c1 296, H-H in [H][H] 435
  formed: C-H in C 438, C-H in CC=Cc1cccc(CO)c1 347

CCC=Cc1cccc(O)c1 + N → CCN + C=Cc1cccc(O)c1: ΔH 48 kJ/mol
  broken: C-C in CCC=Cc1cccc(O)c1 419, N-H in N 449
  formed: C-N in CCN 356, C-H in C=Cc1cccc(O)c1 464

CCC=Cc1cccc([N+](=O)[O-])c1 + Cl → CC(Cl)C=Cc1cccc([N+](=O)[O-])c1 + [H][H]: ΔH 58 kJ/mol
  broken: C-H in CCC=Cc1cccc([N+](=O)[O-])c1 338, Cl-H in Cl 431
  formed: C-Cl in CC(Cl)C=Cc1cccc([N+](=O)[O-])c1 276, H-H in [H][H] 435

CCCC=Cc1cccc(C#N)c1 + N → CCN + CC=Cc1cccc(C#N)c1: ΔH 38 kJ/mol
  broken: C-C in CCCC=Cc1cccc(C#N)c1 293, N-H in N 449
  formed: C-N in CCN 356, C-H in CC=Cc1cccc(C#N)c1 348